**Calculated conformers (isolated molecules, atoms numbered as in the SMILES, hydrogens last, ±0.4 kJ/mol)**

**N#Cc1ccc(C(=O)C(=O)C2CCC2)cc1**

| conformer | shape | energy above the lowest (kJ/mol) |
| --- | --- | --- |
| 1 | C5-C6-C7-O8 172°; C6-C7-C9-O10 -36°; C7-C9-C11-C12 -73° | 0.00 |
| 2 | C5-C6-C7-O8 -10°; C6-C7-C9-O10 -29°; C7-C9-C11-C12 -173° | 0.85 |
| 3 | C5-C6-C7-O8 7°; C6-C7-C9-O10 38°; C7-C9-C11-C12 79° | 1.40 |
| 4 | C5-C6-C7-O8 12°; C6-C7-C9-O10 29°; C7-C9-C11-C12 175° | 2.67 |

**O=C/C=C/C=C\C(F)(F)F**

| conformer | shape | energy above the lowest (kJ/mol) |
| --- | --- | --- |
| 1 | O1-C2-C3-C4 180°; C3-C4-C5-C6 -180°; C5-C6-C7-F8 -121° | 0.00 |
| 2 | O1-C2-C3-C4 0°; C3-C4-C5-C6 -179°; C5-C6-C7-F8 1° | 8.78 |
| 3 | O1-C2-C3-C4 -178°; C3-C4-C5-C6 41°; C5-C6-C7-F8 38° | 15.80 |
| 4 | O1-C2-C3-C4 0°; C3-C4-C5-C6 42°; C5-C6-C7-F8 -82° | 21.51 |